Tautomeric equilibria (computed, gas phase, 298.15 K, ±0.2 to 0.7 kcal/mol)

{"tautomer_a": "C=C(O)OC1COC(O)C1", "tautomer_b": "CC(=O)OC1COC(O)C1", "delta_h_a_to_b_kcal_per_mol": -26.4, "delta_g_a_to_b_kcal_per_mol": -27.6}
{"tautomer_a": "N=CCO", "tautomer_b": "NCC=O", "delta_h_a_to_b_kcal_per_mol": -4.0, "delta_g_a_to_b_kcal_per_mol": -4.8}
{"tautomer_a": "NC=CO", "tautomer_b": "NCC=O", "delta_h_a_to_b_kcal_per_mol": -4.8, "delta_g_a_to_b_kcal_per_mol": -5.4}
{"tautomer_a": "O=NCc1cccc(CCc2ccc[nH]2)c1", "tautomer_b": "ON=Cc1cccc(CCc2ccc[nH]2)c1", "delta_h_a_to_b_kcal_per_mol": -18.3, "delta_g_a_to_b_kcal_per_mol": -17.8}
{"tautomer_a": "CS(=O)(=O)N1CC(Cc2ccccc2)C=C1O", "tautomer_b": "CS(=O)(=O)N1CC(Cc2ccccc2)CC1=O", "delta_h_a_to_b_kcal_per_mol": -20.2, "delta_g_a_to_b_kcal_per_mol": -19.8}
{"tautomer_a": "O=c1cc(-c2cccs2)cc[nH]1", "tautomer_b": "Oc1cc(-c2cccs2)ccn1", "delta_h_a_to_b_kcal_per_mol": -0.7, "delta_g_a_to_b_kcal_per_mol": -0.6}